Reaction enthalpies from bond strengths, calculated (isolated molecules, 298.15 K, bond dissociation enthalpies in kcal/mol, from a machine-learned potential, ±0.5 kcal/mol)

C#CCOCC#N + hydrogen chloride, Cl -> C#CCOC(Cl)C#N + hydrogen, [H][H]
Broken: C-H in C#CCOCC#N 88.6, Cl-H in hydrogen chloride, Cl 103.0
Formed: C-Cl in C#CCOC(Cl)C#N 69.9, H-H in hydrogen, [H][H] 104.1
ΔH = 191.6 - 174.0 = 17.6 kcal/mol

C#CCOCC(=O)OC + hydrogen, [H][H] -> methanol, CO + C#CCOCC=O
Broken: O-C in C#CCOCC(=O)OC 98.3, H-H in hydrogen, [H][H] 104.1
Formed: O-H in methanol, CO 104.7, C-H in C#CCOCC=O 88.5
ΔH = 202.4 - 193.2 = 9.2 kcal/mol

C#CCOCC(C)C + hydrogen peroxide, OO -> C#CCOCO + 2-propanol, CC(C)O
Broken: C-C in C#CCOCC(C)C 86.3, O-O in hydrogen peroxide, OO 50.1
Formed: C-O in C#CCOCO 98.6, C-O in 2-propanol, CC(C)O 95.4
ΔH = 136.4 - 194.0 = -57.6 kcal/mol

C#CCOCC(F)(F)F + hydrogen sulfide, S -> C#CCOCS + fluoroform, FC(F)F
Broken: C-C in C#CCOCC(F)(F)F 95.1, S-H in hydrogen sulfide, S 90.9
Formed: C-S in C#CCOCS 73.6, C-H in fluoroform, FC(F)F 106.6
ΔH = 186.0 - 180.2 = 5.8 kcal/mol

C#CCOCC=C + hydrogen chloride, Cl -> C=CCOCCl + acetylene, C#C
Broken: C-C in C#CCOCC=C 119.8, Cl-H in hydrogen chloride, Cl 103.0
Formed: C-Cl in C=CCOCCl 83.9, C-H in acetylene, C#C 133.2
ΔH = 222.8 - 217.1 = 5.7 kcal/mol